Tautomeric equilibria (calculated, isolated molecules, 298.15 K, machine-learned potential, ±0.018 eV):

tautomer A: tautomer B | ΔH (A to B) (eV) | ΔG (A to B) (eV)
ON=CC1(F)CCCC1: O=NCC1(F)CCCC1 | 0.635 | 0.612